Conformers (calculated, gas phase, atoms numbered as in the SMILES, hydrogens last, ±0.4 kJ/mol)

N#Cc1nnc(/C=C(\NO)[C@]23C[C@@]2(C=O)CCCN3)s1:

| conformer | shape | ΔE (kJ/mol) |
| --- | --- | --- |
| 1 | N5-C6-C7-C8 -4°; C7-C8-N9-O10 -157°; C8-N9-O10-H23 -108°; C7-C8-C11-C12 -54°; C12-C13-C14-O15 179°; hydrogen bond N9-H···N5 1.99 Å; hydrogen bond O10-H···O15 2.16 Å | 0.0 |
| 2 | N5-C6-C7-C8 0°; C7-C8-N9-O10 -163°; C8-N9-O10-H23 46°; C7-C8-C11-C12 -33°; C12-C13-C14-O15 0°; hydrogen bond N9-H···N5 1.98 Å; hydrogen bond O10-H···N19 2.02 Å | 6.4 |
| 3 | N5-C6-C7-C8 2°; C7-C8-N9-O10 160°; C8-N9-O10-H23 -52°; C7-C8-C11-C12 112°; C12-C13-C14-O15 155°; hydrogen bond N9-H···N5 1.98 Å; hydrogen bond O10-H···N19 2.20 Å | 11.0 |
| 4 | N5-C6-C7-C8 -4°; C7-C8-N9-O10 -154°; C8-N9-O10-H23 -113°; C7-C8-C11-C12 -59°; C12-C13-C14-O15 174°; hydrogen bond N9-H···N5 1.97 Å; hydrogen bond O10-H···O15 2.23 Å | 11.3 |
| 5 | N5-C6-C7-C8 -3°; C7-C8-N9-O10 -157°; C8-N9-O10-H23 -109°; C7-C8-C11-C12 -56°; C12-C13-C14-O15 175°; hydrogen bond N9-H···N5 1.99 Å; hydrogen bond O10-H···O15 2.16 Å | 22.5 |

N#Cc1nnc(CC(=O)N2CC[C@H]([N+](=O)[O-])O2)s1:

| conformer | shape | ΔE (kJ/mol) |
| --- | --- | --- |
| 1 | N5-C6-C7-C8 -158°; C6-C7-C8-O9 -16°; C7-C8-N10-C11 154°; C12-C13-N14-O15 81° | 0.0 |
| 2 | N5-C6-C7-C8 118°; C6-C7-C8-O9 84°; C7-C8-N10-C11 159°; C12-C13-N14-O15 -82° | 4.1 |
| 3 | N5-C6-C7-C8 -20°; C6-C7-C8-O9 -94°; C7-C8-N10-C11 -151°; C12-C13-N14-O15 -85° | 5.2 |
| 4 | N5-C6-C7-C8 -16°; C6-C7-C8-O9 -95°; C7-C8-N10-C11 -151°; C12-C13-N14-O15 -83° | 5.2 |

N#Cc1nnc(/N=C/c2ccc(CCO)cc2)c2cccnc12:

| conformer | shape | ΔE (kJ/mol) |
| --- | --- | --- |
| 1 | N5-C6-N7-C8 -33°; N7-C8-C9-C10 0°; C11-C12-C13-C14 -89°; C12-C13-C14-O15 63°; C13-C14-O15-H31 -66° | 0.0 |
| 2 | N5-C6-N7-C8 36°; N7-C8-C9-C10 -175°; C11-C12-C13-C14 98°; C12-C13-C14-O15 -63°; C13-C14-O15-H31 61° | 0.1 |
| 3 | N5-C6-N7-C8 37°; N7-C8-C9-C10 4°; C11-C12-C13-C14 96°; C12-C13-C14-O15 67°; C13-C14-O15-H31 -175° | 3.3 |
| 4 | N5-C6-N7-C8 -36°; N7-C8-C9-C10 -4°; C11-C12-C13-C14 -91°; C12-C13-C14-O15 180°; C13-C14-O15-H31 179° | 3.4 |
| 5 | N5-C6-N7-C8 -32°; N7-C8-C9-C10 -180°; C11-C12-C13-C14 -81°; C12-C13-C14-O15 67°; C13-C14-O15-H31 -174° | 3.5 |